Molecules relaxed and distorted, computed positions (Å). Atoms in the order of the SMILES, hydrogens last

N/C=C\c1ccc(N)cc1

Relaxed:
atom  x (Å)   y (Å)   z (Å)
N1    -2.249  -2.123  1.015
C2    -1.900  -2.320  -0.319
C3    -1.039  -1.592  -1.048
C4    -0.233  -0.460  -0.581
C5    1.035   -0.238  -1.132
C6    1.835   0.816   -0.722
C7    1.389   1.703   0.260
N8    2.219   2.730   0.725
C9    0.121   1.509   0.803
C10   -0.676  0.449   0.386
H11   -1.565  -1.613  1.552
H12   -2.529  -2.967  1.485
H13   -2.429  -3.135  -0.796
H14   -0.895  -1.902  -2.075
H15   1.401   -0.912  -1.897
H16   2.816   0.953   -1.160
H17   2.903   3.036   0.054
H18   1.719   3.514   1.109
H19   -0.251  2.198   1.552
H20   -1.674  0.358   0.792

0.374 eV higher:
atom  x (Å)   y (Å)   z (Å)
N1    -2.249  -2.123  1.015
C2    -1.848  -2.238  -0.272
C3    -1.039  -1.592  -1.048
C4    -0.233  -0.460  -0.581
C5    1.035   -0.238  -1.132
C6    1.835   0.816   -0.722
C7    1.389   1.703   0.260
N8    2.219   2.730   0.725
C9    0.121   1.509   0.803
C10   -0.676  0.449   0.386
H11   -1.565  -1.613  1.552
H12   -2.529  -2.967  1.485
H13   -2.429  -3.135  -0.796
H14   -0.895  -1.902  -2.075
H15   1.401   -0.912  -1.897
H16   2.816   0.953   -1.160
H17   2.903   3.036   0.054
H18   1.719   3.514   1.109
H19   -0.251  2.198   1.552
H20   -1.674  0.358   0.792

CSc1ccncn1

Relaxed:
atom  x (Å)   y (Å)   z (Å)
C1    -2.342  -1.233  -0.404
S2    -1.832  -0.019  0.819
C3    -0.166  0.235   0.357
C4    0.610   1.128   1.105
C5    1.916   1.299   0.701
N6    2.442   0.656   -0.353
C7    1.614   -0.165  -0.984
N8    0.333   -0.418  -0.690
H9    -2.242  -0.827  -1.405
H10   -3.385  -1.446  -0.186
H11   -1.746  -2.135  -0.313
H12   0.205   1.652   1.958
H13   2.577   1.972   1.232
H14   2.014   -0.699  -1.836

1.578 eV higher:
atom  x (Å)   y (Å)   z (Å)
C1    -2.342  -1.233  -0.404
S2    -1.832  -0.019  0.819
C3    -0.265  0.365   0.566
C4    0.610   1.128   1.105
C5    1.916   1.299   0.701
N6    2.442   0.656   -0.353
C7    1.614   -0.165  -0.984
N8    0.333   -0.418  -0.690
H9    -2.242  -0.827  -1.405
H10   -3.385  -1.446  -0.186
H11   -1.746  -2.135  -0.313
H12   0.205   1.652   1.958
H13   2.577   1.972   1.232
H14   2.014   -0.699  -1.836

C/C=C/C=C/C=C/C(C)(C)C

Relaxed:
atom  x (Å)   y (Å)   z (Å)
C1    -2.325  -0.463  5.499
C2    -1.740  -0.913  4.201
C3    -1.365  -0.090  3.211
C4    -0.800  -0.541  1.956
C5    -0.425  0.289   0.964
C6    0.136   -0.155  -0.295
C7    0.513   0.687   -1.268
C8    1.097   0.331   -2.608
C9    1.247   -1.174  -2.796
C10   2.471   0.998   -2.730
C11   0.176   0.889   -3.698
H12   -2.405  0.622   5.537
H13   -3.320  -0.884  5.647
H14   -1.713  -0.790  6.341
H15   -1.616  -1.983  4.059
H16   -1.484  0.981   3.341
H17   -0.679  -1.612  1.824
H18   -0.546  1.360   1.100
H19   0.242   -1.226  -0.428
H20   0.389   1.754   -1.093
H21   0.283   -1.679  -2.735
H22   1.908   -1.603  -2.042
H23   1.675   -1.382  -3.777
H24   2.390   2.079   -2.608
H25   2.901   0.799   -3.713
H26   3.154   0.619   -1.970
H27   0.595   0.694   -4.687
H28   -0.810  0.428   -3.644
H29   0.053   1.967   -3.589

2.019 eV higher:
atom  x (Å)   y (Å)   z (Å)
C1    -2.361  -0.425  5.490
C2    -1.778  -0.871  4.274
C3    -1.388  -0.123  3.273
C4    -0.778  -0.500  1.922
C5    -0.475  0.355   1.001
C6    0.146   -0.182  -0.326
C7    0.469   0.724   -1.247
C8    1.085   0.332   -2.671
C9    1.210   -1.113  -2.861
C10   2.494   0.963   -2.766
C11   0.110   0.915   -3.660
H12   -2.441  0.645   5.557
H13   -3.315  -0.890  5.645
H14   -1.670  -0.840  6.309
H15   -1.569  -1.963  4.109
H16   -1.503  0.985   3.322
H17   -0.650  -1.710  1.845
H18   -0.553  1.393   1.081
H19   0.253   -1.152  -0.421
H20   0.425   1.770   -1.107
H21   0.280   -1.702  -2.710
H22   1.974   -1.620  -2.094
H23   1.649   -1.377  -3.838
H24   2.393   2.098   -2.624
H25   2.867   0.789   -3.663
H26   3.114   0.577   -1.947
H27   0.599   0.723   -4.672
H28   -0.836  0.394   -3.660
H29   0.063   1.998   -3.589

O=C(CO)CCC(=O)CCO

Relaxed:
atom  x (Å)   y (Å)   z (Å)
O1    0.920   1.270   0.045
C2    0.812   0.838   1.178
C3    1.979   0.943   2.124
O4    3.029   1.686   1.579
C5    -0.451  0.200   1.695
C6    -1.365  -0.233  0.568
C7    -0.693  -1.253  -0.326
O8    0.287   -1.864  0.048
C9    -1.244  -1.417  -1.718
C10   -0.480  -0.497  -2.677
O11   -0.670  0.873   -2.392
H12   1.638   1.396   3.059
H13   2.290   -0.082  2.353
H14   2.794   1.839   0.656
H15   -0.175  -0.642  2.331
H16   -0.943  0.936   2.335
H17   -2.279  -0.687  0.960
H18   -1.678  0.612   -0.046
H19   -1.099  -2.451  -2.028
H20   -2.303  -1.163  -1.750
H21   -0.848  -0.660  -3.688
H22   0.581   -0.761  -2.655
H23   -0.100  1.113   -1.653

0.371 eV higher:
atom  x (Å)   y (Å)   z (Å)
O1    0.895   1.285   0.043
C2    0.805   0.820   1.169
C3    1.957   0.953   2.123
O4    3.021   1.703   1.586
C5    -0.436  0.225   1.726
C6    -1.360  -0.232  0.558
C7    -0.696  -1.271  -0.321
O8    0.256   -1.875  0.041
C9    -1.254  -1.378  -1.741
C10   -0.496  -0.517  -2.639
O11   -0.648  0.857   -2.422
H12   1.628   1.393   3.045
H13   2.268   -0.093  2.351
H14   2.792   1.866   0.648
H15   -0.195  -0.637  2.314
H16   -0.954  0.916   2.338
H17   -2.303  -0.678  0.959
H18   -1.646  0.588   -0.050
H19   -1.103  -2.470  -2.044
H20   -2.309  -1.187  -1.742
H21   -0.845  -0.668  -3.688
H22   0.605   -0.771  -2.638
H23   -0.098  1.111   -1.685

CC(=O)/C(=C\CC(=O)O)C1CC1

6.832 eV higher:
atom  x (Å)   y (Å)   z (Å)
C1    -1.714  1.909   -0.676
C2    -1.355  0.535   -0.218
O3    -2.120  -0.163  0.301
C4    0.063   0.191   -0.391
C5    0.400   -1.154  -0.547
C6    -0.548  -2.372  -0.700
C7    -0.621  -3.007  0.831
O8    -0.090  -4.104  1.096
O9    -1.306  -2.206  1.775
C10   0.972   1.125   -0.533
C11   2.412   0.962   0.237
C12   1.542   2.029   1.072
H13   -2.766  2.041   -0.823
H14   -1.171  2.707   -0.242
H15   -1.330  2.016   -1.840
H16   1.485   -1.338  -0.474
H17   -0.036  -3.204  -1.239
H18   -1.597  -1.978  -0.862
H19   -1.677  -1.666  1.310
H20   1.122   1.929   -1.317
H21   2.575   -0.015  0.760
H22   3.260   1.417   -0.112
H23   0.980   1.554   1.725
H24   1.585   2.830   0.861

Relaxed:
atom  x (Å)   y (Å)   z (Å)
C1    -1.719  1.882   -0.839
C2    -1.348  0.546   -0.266
O3    -2.194  -0.149  0.281
C4    0.075   0.120   -0.374
C5    0.417   -1.172  -0.511
C6    -0.488  -2.367  -0.552
C7    -0.588  -3.000  0.834
O8    -0.015  -4.009  1.137
O9    -1.349  -2.329  1.703
C10   1.095   1.207   -0.367
C11   2.422   1.002   0.298
C12   1.406   1.910   0.931
H13   -2.796  2.004   -0.802
H14   -1.239  2.669   -0.256
H15   -1.360  1.974   -1.863
H16   1.475   -1.390  -0.605
H17   -0.068  -3.122  -1.211
H18   -1.486  -2.097  -0.891
H19   -1.723  -1.541  1.261
H20   1.101   1.839   -1.245
H21   2.604   0.054   0.780
H22   3.288   1.451   -0.163
H23   0.910   1.545   1.819
H24   1.581   2.974   0.905

C[S@@](=O)CC[C@@H](Cl)[Si](C)(C)C

Relaxed:
atom  x (Å)   y (Å)   z (Å)
C1    -1.386  0.508   4.580
S2    0.015   0.154   3.515
O3    0.220   -1.316  3.548
C4    -0.829  0.513   1.961
C5    0.088   0.157   0.802
C6    -0.575  0.301   -0.559
Cl7   -1.091  2.020   -0.816
Si8   0.520   -0.210  -2.022
C9    0.979   -2.003  -1.771
C10   2.044   0.862   -2.031
C11   -0.455  -0.005  -3.595
H12   -1.660  1.557   4.482
H13   -2.211  -0.145  4.300
H14   -1.070  0.298   5.598
H15   -1.091  1.571   1.956
H16   -1.737  -0.093  1.944
H17   0.400   -0.884  0.917
H18   0.988   0.775   0.840
H19   -1.507  -0.270  -0.575
H20   1.581   -2.148  -0.874
H21   1.561   -2.365  -2.621
H22   0.093   -2.634  -1.688
H23   1.779   1.917   -2.109
H24   2.635   0.727   -1.125
H25   2.679   0.610   -2.881
H26   -0.742  1.035   -3.748
H27   0.136   -0.326  -4.454
H28   -1.366  -0.607  -3.575

1.388 eV higher:
atom  x (Å)   y (Å)   z (Å)
C1    -1.365  0.480   4.610
S2    0.038   0.135   3.461
O3    0.195   -1.222  3.540
C4    -0.824  0.573   1.952
C5    0.051   0.155   0.792
C6    -0.633  0.340   -0.569
Cl7   -1.083  2.041   -0.864
Si8   0.503   -0.236  -2.050
C9    0.990   -2.008  -1.774
C10   2.025   0.862   -2.069
C11   -0.481  -0.041  -3.684
H12   -1.623  1.637   4.537
H13   -2.239  -0.098  4.358
H14   -1.092  0.242   5.567
H15   -1.108  1.583   1.935
H16   -1.694  -0.058  1.913
H17   0.378   -0.930  0.959
H18   1.020   0.754   0.844
H19   -1.559  -0.273  -0.569
H20   1.554   -2.176  -0.861
H21   1.585   -2.393  -2.583
H22   0.079   -2.604  -1.659
H23   1.882   1.900   -2.075
H24   2.645   0.783   -1.126
H25   2.693   0.612   -2.921
H26   -0.718  0.949   -3.744
H27   0.170   -0.297  -4.416
H28   -1.426  -0.598  -3.580